Calculated tautomers (isolated molecules, 298.15 K, ±0.02 eV)

tautomer A	tautomer B	ΔH (A to B) (eV)	ΔG (A to B) (eV)
C=CCC1COC(=O)C1Cc1ccccc1	C=CCC1COC(O)=C1Cc1ccccc1	1.039	1.014
CC(=O)c1cccc(NCN(C)C)c1	C=C(O)c1cccc(NCN(C)C)c1	0.584	0.597
O=C(O)C(C(=O)O)c1ccc(C(F)(F)F)cc1	O=C(O)C(=C(O)O)c1ccc(C(F)(F)F)cc1	0.197	0.251
CCc1nc(C(=O)OC)cc(C(C)C)n1	CC=C1N=C(C(=O)OC)C=C(C(C)C)N1	1.009	0.983
CCc1nc(C(=O)OC)cc(C(C)C)n1	C=CC1=NC(C(C)C)=CC(=C(O)OC)N1	1.957	1.922
CCc1nc(C(=O)OC)cc(C(C)C)n1	C=C(C)C1=CC(=C(O)OC)N=C(CC)N1	1.604	1.592
CCc1nc(C(=O)OC)cc(C(C)C)n1	CCC1=NC(=C(C)C)C=C(C(=O)OC)N1	0.516	0.465
NC(C(=O)O)C1CC1	N=C(C(O)O)C1CC1	0.769	0.756
NC(C(=O)O)C1CC1	NC(=C(O)O)C1CC1	0.912	0.920
NC(C(=O)O)C1CC1	NC(=C1CC1)C(O)O	1.341	1.312
CSCOC(=O)C(O)CO	CSCOC(O)C(O)C=O	0.658	0.673
CSCOC(=O)C(O)CO	CSCOC(O)C(=O)CO	0.572	0.554
CSCOC(=O)C(O)CO	CSCOC(O)=C(O)CO	1.160	1.147
CSCOC(=O)C(O)CO	CSCOC(O)C(O)=CO	0.984	0.966